# Conformers, computed (gas phase, atoms numbered as in the SMILES, hydrogens last, machine-learned potential, ±0.1 kcal/mol)

## C/N=C(/CCOC)C(C)=O

conformer	shape	ΔE (kcal/mol)
1	N2-C3-C4-C5 -140°; C3-C4-C5-O6 -73°; C4-C5-O6-C7 162°; N2-C3-C8-C9 -97°	0.00
2	N2-C3-C4-C5 126°; C3-C4-C5-O6 -48°; C4-C5-O6-C7 -65°; N2-C3-C8-C9 -73°	0.57
3	N2-C3-C4-C5 109°; C3-C4-C5-O6 56°; C4-C5-O6-C7 77°; N2-C3-C8-C9 -60°	0.61

## C/N=C(\CCOC)C(C)=O

conformer	shape	ΔE (kcal/mol)
1	N2-C3-C4-C5 101°; C3-C4-C5-O6 -63°; C4-C5-O6-C7 177°; N2-C3-C8-C9 -1°	0.00
2	N2-C3-C4-C5 94°; C3-C4-C5-O6 -178°; C4-C5-O6-C7 -179°; N2-C3-C8-C9 3°	1.37

## C/N=C(\CCOC)C(C)C

conformer	shape	ΔE (kcal/mol)
1	N2-C3-C4-C5 -78°; C3-C4-C5-O6 -63°; C4-C5-O6-C7 177°; N2-C3-C8-C9 -104°	0.00
2	N2-C3-C4-C5 91°; C3-C4-C5-O6 177°; C4-C5-O6-C7 180°; N2-C3-C8-C9 -26°	0.22
3	N2-C3-C4-C5 -101°; C3-C4-C5-O6 65°; C4-C5-O6-C7 -178°; N2-C3-C8-C9 -92°	0.24
4	N2-C3-C4-C5 -76°; C3-C4-C5-O6 179°; C4-C5-O6-C7 179°; N2-C3-C8-C9 -111°	0.33
5	N2-C3-C4-C5 -87°; C3-C4-C5-O6 -63°; C4-C5-O6-C7 178°; N2-C3-C8-C9 -98°	0.41

## C/N=C(/CCOC)C(N)=O

conformer	shape	ΔE (kcal/mol)
1	N2-C3-C4-C5 -74°; C3-C4-C5-O6 -66°; C4-C5-O6-C7 175°; N2-C3-C8-N9 128°; C3-C8-N9-H21 -1°; hydrogen bond N9-H···O6 1.97 Å	0.00
2	N2-C3-C4-C5 122°; C3-C4-C5-O6 -44°; C4-C5-O6-C7 -66°; N2-C3-C8-N9 -94°; C3-C8-N9-H21 -174°; hydrogen bond N9-H···O6 2.12 Å	0.78
3	N2-C3-C4-C5 -81°; C3-C4-C5-O6 -70°; C4-C5-O6-C7 -82°; N2-C3-C8-N9 121°; C3-C8-N9-H21 1°; hydrogen bond N9-H···O6 1.99 Å	2.04
4	N2-C3-C4-C5 83°; C3-C4-C5-O6 71°; C4-C5-O6-C7 82°; N2-C3-C8-N9 -124°; C3-C8-N9-H21 -1°; hydrogen bond N9-H···O6 1.97 Å	2.07
5	N2-C3-C4-C5 -138°; C3-C4-C5-O6 -75°; C4-C5-O6-C7 162°; N2-C3-C8-N9 -92°; C3-C8-N9-H21 -169°	3.52

## C/N=C(/CCOC)N(C)C

conformer	shape	ΔE (kcal/mol)
1	N2-C3-C4-C5 -90°; C3-C4-C5-O6 -63°; C4-C5-O6-C7 177°; N2-C3-N8-C9 -160°	0.00
2	N2-C3-C4-C5 4°; C3-C4-C5-O6 -179°; C4-C5-O6-C7 -180°; N2-C3-N8-C9 -66°	0.13
3	N2-C3-C4-C5 69°; C3-C4-C5-O6 67°; C4-C5-O6-C7 -175°; N2-C3-N8-C9 -161°	0.22
4	N2-C3-C4-C5 109°; C3-C4-C5-O6 -47°; C4-C5-O6-C7 -65°; N2-C3-N8-C9 -67°	0.87

## C/N=C(\CCOC)N(C)C

conformer	shape	ΔE (kcal/mol)
1	N2-C3-C4-C5 -105°; C3-C4-C5-O6 -178°; C4-C5-O6-C7 -178°; N2-C3-N8-C9 -150°	0.00
2	N2-C3-C4-C5 80°; C3-C4-C5-O6 69°; C4-C5-O6-C7 -178°; N2-C3-N8-C9 -3°	0.38
3	N2-C3-C4-C5 -102°; C3-C4-C5-O6 -176°; C4-C5-O6-C7 -74°; N2-C3-N8-C9 -151°	1.04
4	N2-C3-C4-C5 103°; C3-C4-C5-O6 -179°; C4-C5-O6-C7 -80°; N2-C3-N8-C9 7°	1.22
5	N2-C3-C4-C5 -108°; C3-C4-C5-O6 66°; C4-C5-O6-C7 -95°; N2-C3-N8-C9 -147°	1.23